**Conformers (computed, gas phase, atoms numbered as in the SMILES, hydrogens last, from a machine-learned potential, ±0.004 eV)**

**C/C=C/[C@@H](C=O)C1CCC1**

conformer: shape | ΔE (eV)
1: C2-C3-C4-C5 113°; C3-C4-C5-O6 113°; C3-C4-C7-C8 67° | 0.000
2: C2-C3-C4-C5 118°; C3-C4-C5-O6 -131°; C3-C4-C7-C8 67° | 0.019
3: C2-C3-C4-C5 113°; C3-C4-C5-O6 112°; C3-C4-C7-C8 169° | 0.036
4: C2-C3-C4-C5 -28°; C3-C4-C5-O6 118°; C3-C4-C7-C8 166° | 0.036
5: C2-C3-C4-C5 114°; C3-C4-C5-O6 124°; C3-C4-C7-C8 -50° | 0.044

**C/C=C\[C@@H](C=O)C1CCC1**

1: C2-C3-C4-C5 116°; C3-C4-C5-O6 114°; C3-C4-C7-C8 68° | 0.000
2: C2-C3-C4-C5 120°; C3-C4-C5-O6 113°; C3-C4-C7-C8 169° | 0.031
3: C2-C3-C4-C5 130°; C3-C4-C5-O6 127°; C3-C4-C7-C8 -48° | 0.038
4: C2-C3-C4-C5 122°; C3-C4-C5-O6 125°; C3-C4-C7-C8 -48° | 0.040
5: C2-C3-C4-C5 100°; C3-C4-C5-O6 -133°; C3-C4-C7-C8 -68° | 0.075

**C/C=C\[C@@H](C=O)CN**

1: C2-C3-C4-C5 109°; C3-C4-C5-O6 115°; C3-C4-C7-N8 176°; C4-C7-N8-H18 -167° | 0.000
2: C2-C3-C4-C5 119°; C3-C4-C5-O6 121°; C3-C4-C7-N8 68°; C4-C7-N8-H18 -64° | 0.031
3: C2-C3-C4-C5 111°; C3-C4-C5-O6 114°; C3-C4-C7-N8 177°; C4-C7-N8-H18 -58° | 0.035
4: C2-C3-C4-C5 -37°; C3-C4-C5-O6 138°; C3-C4-C7-N8 -64°; C4-C7-N8-H18 -65° | 0.068
5: C2-C3-C4-C5 -53°; C3-C4-C5-O6 130°; C3-C4-C7-N8 169°; C4-C7-N8-H18 59° | 0.073

19
C/C=C\[C@@H](C=O)CN conformer 1, 0.000 eV
C 0.8434 2.5097 0.7109
C 0.2096 1.4413 1.5431
C -0.1238 0.2040 1.1637
C 0.0671 -0.4097 -0.1960
C 1.1633 -1.4454 -0.0756
O 1.0030 -2.6335 -0.2252
C -1.2222 -1.0137 -0.7350
N -1.0177 -1.5136 -2.0908
H 0.2204 3.4046 0.7063
H 1.0034 2.2030 -0.3191
H 1.8076 2.7979 1.1313
H -0.0053 1.7149 2.5702
H -0.5764 -0.4498 1.9021
H 0.4275 0.3394 -0.9041
H 2.1556 -1.0434 0.1961
H -1.5724 -1.7791 -0.0335
H -1.9761 -0.2274 -0.7663
H -1.9065 -1.7171 -2.5254
H -0.5007 -2.3821 -2.0528

19
C/C=C\[C@@H](C=O)CN conformer 2, 0.031 eV
C 1.4492 1.8461 0.8444
C 0.8721 0.6329 1.5004
C 0.2863 -0.4117 0.9069
C 0.0642 -0.6163 -0.5665
C 0.7976 -1.8680 -0.9890
O 0.2747 -2.8312 -1.4939
C -1.4177 -0.6845 -0.9047
N -2.0188 0.6265 -0.6759
H 1.2855 1.8616 -0.2293
H 1.0055 2.7487 1.2648
H 2.5226 1.9043 1.0297
H 0.9384 0.6090 2.5827
H -0.0904 -1.2106 1.5388
H 0.5128 0.2107 -1.1229
H 1.8850 -1.8563 -0.7917
H -1.8743 -1.4956 -0.3270
H -1.5313 -0.9421 -1.9565
H -1.9609 0.8665 0.3060
H -3.0003 0.6100 -0.9164

19
C/C=C\[C@@H](C=O)CN conformer 3, 0.035 eV
C 1.1184 0.5967 -2.3792
C 0.4584 1.5011 -1.3882
C -0.0295 1.1777 -0.1869
C -0.0339 -0.1798 0.4608
C 0.9328 -0.1269 1.6242
O 0.6136 -0.2314 2.7842
C -1.4426 -0.5866 0.9033
N -1.5707 -1.9117 1.4860
H 1.1897 -0.4312 -2.0337
H 0.5676 0.6014 -3.3203
H 2.1266 0.9477 -2.6015
H 0.3629 2.5366 -1.6956
H -0.4802 1.9654 0.4079
H 0.3615 -0.9229 -0.2377
H 1.9882 0.0479 1.3472
H -2.1034 -0.5200 0.0388
H -1.8003 0.1388 1.6342
H -1.2591 -2.6235 0.8392
H -1.0000 -1.9792 2.3175

19
C/C=C\[C@@H](C=O)CN conformer 4, 0.068 eV
C -0.1286 1.6711 -1.2972
C -1.3078 0.8931 -0.8003
C -1.3287 -0.3013 -0.1976
C -0.1638 -1.1823 0.1680
C 0.9508 -1.1602 -0.8488
O 2.1265 -1.1194 -0.5728
C 0.3430 -0.9392 1.5997
N 0.8914 0.3789 1.8622
H 0.8264 1.2271 -1.0315
H -0.1682 1.7746 -2.3823
H -0.1496 2.6804 -0.8845
H -2.2690 1.3713 -0.9546
H -2.2984 -0.6813 0.1017
H -0.5310 -2.2170 0.1204
H 0.6236 -1.2174 -1.9028
H 1.1127 -1.6760 1.8247
H -0.4853 -1.1148 2.2869
H 1.7276 0.5160 1.3104
H 0.2282 1.0964 1.5985

**C/C=C/[C@@H](C=O)Cc1ccccc1**

1: C2-C3-C4-C5 116°; C3-C4-C5-O6 119°; C3-C4-C7-C8 69°; C4-C7-C8-C9 85° | 0.000
2: C2-C3-C4-C5 107°; C3-C4-C5-O6 104°; C3-C4-C7-C8 167°; C4-C7-C8-C9 95° | 0.006
3: C2-C3-C4-C5 112°; C3-C4-C5-O6 139°; C3-C4-C7-C8 -48°; C4-C7-C8-C9 -88° | 0.023
4: C2-C3-C4-C5 -30°; C3-C4-C5-O6 124°; C3-C4-C7-C8 61°; C4-C7-C8-C9 82° | 0.029
5: C2-C3-C4-C5 -37°; C3-C4-C5-O6 144°; C3-C4-C7-C8 -54°; C4-C7-C8-C9 89° | 0.051

**C/C=C\[C@@H](C=O)Cc1ccccc1**

1: C2-C3-C4-C5 137°; C3-C4-C5-O6 122°; C3-C4-C7-C8 69°; C4-C7-C8-C9 82° | 0.000
2: C2-C3-C4-C5 144°; C3-C4-C5-O6 7°; C3-C4-C7-C8 69°; C4-C7-C8-C9 82° | 0.026
3: C2-C3-C4-C5 104°; C3-C4-C5-O6 105°; C3-C4-C7-C8 166°; C4-C7-C8-C9 -85° | 0.034
4: C2-C3-C4-C5 -42°; C3-C4-C5-O6 150°; C3-C4-C7-C8 -58°; C4-C7-C8-C9 88° | 0.047

**C/C=C/[C@@H](C=O)OC**

1: C2-C3-C4-C5 -105°; C3-C4-C5-O6 -81°; C3-C4-O7-C8 81° | 0.000
2: C2-C3-C4-C5 123°; C3-C4-C5-O6 -33°; C3-C4-O7-C8 70° | 0.007
3: C2-C3-C4-C5 107°; C3-C4-C5-O6 -106°; C3-C4-O7-C8 171° | 0.025
4: C2-C3-C4-C5 31°; C3-C4-C5-O6 -97°; C3-C4-O7-C8 169° | 0.037
5: C2-C3-C4-C5 111°; C3-C4-C5-O6 118°; C3-C4-O7-C8 69° | 0.069

18
C/C=C/[C@@H](C=O)OC conformer 1, 0.000 eV
C 1.4021 1.3681 1.9408
C 0.8577 0.5445 0.8188
C -0.3302 0.7435 0.2506
C -0.8512 -0.0689 -0.9074
C -0.7408 0.7835 -2.1576
O -1.5466 1.6252 -2.4615
O -0.1097 -1.2382 -1.1605
C -0.4602 -2.3013 -0.2957
H 1.5931 0.7513 2.8195
H 0.7114 2.1610 2.2207
H 2.3521 1.8230 1.6589
H 1.4735 -0.2692 0.4516
H -0.9707 1.5558 0.5763
H -1.9110 -0.3031 -0.7551
H 0.1639 0.5854 -2.7581
H -1.5103 -2.5748 -0.4275
H -0.2897 -2.0396 0.7501
H 0.1664 -3.1463 -0.5640

18
C/C=C/[C@@H](C=O)OC conformer 2, 0.007 eV
C -2.1763 -1.7947 -0.0387
C -0.8188 -1.2085 0.1716
C -0.3026 -0.2114 -0.5452
C 1.0659 0.3416 -0.3124
C 1.9410 0.2723 -1.5529
O 1.8648 -0.5996 -2.3793
O 1.0675 1.7080 0.0566
C 0.5439 1.9267 1.3503
H -2.1047 -2.8558 -0.2782
H -2.6992 -1.2943 -0.8512
H -2.7797 -1.7109 0.8656
H -0.2142 -1.6434 0.9622
H -0.8748 0.2435 -1.3465
H 1.5688 -0.2539 0.4656
H 2.6742 1.0930 -1.6305
H 1.1162 1.3693 2.0983
H -0.5034 1.6278 1.4153
H 0.6316 2.9904 1.5494

18
C/C=C/[C@@H](C=O)OC conformer 3, 0.025 eV
C -1.2326 0.9059 -2.8185
C -1.1058 0.3951 -1.4209
C 0.0485 0.2728 -0.7670
C 0.1555 -0.2772 0.6179
C 0.7722 -1.6667 0.5503
O 0.1573 -2.6904 0.7114
O 1.0001 0.5754 1.3657
C 1.0046 0.2430 2.7414
H -1.6814 0.1526 -3.4665
H -1.8787 1.7833 -2.8530
H -0.2610 1.1761 -3.2269
H -2.0225 0.1078 -0.9160
H 0.9842 0.5552 -1.2376
H -0.8338 -0.3662 1.0789
H 1.8558 -1.6690 0.3273
H 1.6677 0.9465 3.2347
H 0.0006 0.3293 3.1649
H 1.3692 -0.7735 2.9136

18
C/C=C/[C@@H](C=O)OC conformer 4, 0.037 eV
C -0.1952 3.0924 0.7177
C -0.4532 1.7402 0.1365
C 0.1172 0.6199 0.5780
C -0.1526 -0.7586 0.0408
C -0.4871 -0.6802 -1.4359
O -1.6088 -0.6589 -1.8773
O 1.0234 -1.5179 0.2294
C 0.8065 -2.8963 -0.0005
H 0.5325 3.0432 1.5252
H -1.1168 3.5232 1.1098
H 0.1783 3.7773 -0.0437
H -1.1653 1.6890 -0.6805
H 0.8313 0.6453 1.3933
H -0.9960 -1.2245 0.5648
H 0.4007 -0.6125 -2.0910
H 0.0374 -3.2858 0.6719
H 0.5005 -3.0939 -1.0317
H 1.7472 -3.4019 0.1931